Computed electron affinities of radicals (isolated molecules, 298.15 K, from a machine-learned potential, ±0.5 kcal/mol)

{"radical": "CC1CCCC(C)[N]1", "anion": "CC1CCCC(C)[N-]1", "electron_affinity_kcal_per_mol": 21.7}
{"radical": "CC1CCCC(C=O)[N]1", "anion": "CC1CCCC(C=O)[N-]1", "electron_affinity_kcal_per_mol": 32.2}
{"radical": "CC1CCCC(C[O])N1", "anion": "CC1CCCC(C[O-])N1", "electron_affinity_kcal_per_mol": 47.2}
{"radical": "CC1CCCC(CO)[N]1", "anion": "CC1CCCC(CO)[N-]1", "electron_affinity_kcal_per_mol": 32.6}